Calculated reaction enthalpies from bond strengths (gas phase, 298.15 K, bond dissociation enthalpies in kJ/mol, ±2 kJ/mol)

C#CCC(C)(C)C(F)(F)F + F (hydrogen fluoride) → C#CCC(C)(C)F + FC(F)F (fluoroform); broken C-C in C#CCC(C)(C)C(F)(F)F 415.0, F-H in F (hydrogen fluoride) 570.3; formed C-F in C#CCC(C)(C)F 490.2, C-H in FC(F)F (fluoroform) 446.1; ΔH 985.3 - 936.3 = 49.0 kJ/mol

C#CCC(C)(C)C1CC1 + C (methane) → CC1CC1 (methylcyclopropane) + C#CCC(C)C; broken C-C in C#CCC(C)(C)C1CC1 402.6, C-H in C (methane) 438.0; formed C-C in CC1CC1 (methylcyclopropane) 412.3, C-H in C#CCC(C)C 409.5; ΔH 840.6 - 821.8 = 18.8 kJ/mol

C#CCC(C)(C)O + Br (hydrogen bromide) → C#CCBr + CC(C)O (2-propanol); broken C-C in C#CCC(C)(C)O 319.7, Br-H in Br (hydrogen bromide) 364.7; formed C-Br in C#CCBr 236.6, C-H in CC(C)O (2-propanol) 393.1; ΔH 684.4 - 629.7 = 54.7 kJ/mol